**Weakest bonds of unstable molecules, calculated (gas phase, 298.15 K, machine-learned potential, ±2 kJ/mol)**

molecule: weakest bond | bond dissociation enthalpy (kJ/mol)
COOCC(=O)CO: O-O | 164.0
CC(O[N+](=O)[O-])P(C)C: N-O | 137.8
COOCCCO: O-O | 161.8
CC(C)(C)C1CC(=O)N([N+](=O)[O-])C1: N-N | 196.4
COC(=O)COO: O-O | 200.3
O=[N+]([O-])OCC=CCC(F)(F)F: N-O | 173.5
CC(C)c1ccc(OO)cc1: O-O | 89.0
COOC[N+](=O)[O-]: O-O | 166.9
NC1CCCC(O[N+](=O)[O-])C1: N-O | 176.6
C#CCC=CO[N+](=O)[O-]: N-O | 58.5